**Reaction enthalpies from bond strengths (calculated, isolated molecules, 298.15 K, bond dissociation enthalpies in kcal/mol, ±0.5 kcal/mol)**

N#CC(N)C(=O)NCC(N)=O + water, O → N#CO + NCC(=O)NCC(N)=O
Broken: C-C in N#CC(N)C(=O)NCC(N)=O 102.1, O-H in water, O 118.6
Formed: C-O in N#CO 117.6, C-H in NCC(=O)NCC(N)=O 87.1
ΔH = 220.7 - 204.7 = 16.0 kcal/mol